Computed geometry (gas phase, Å, at the energy minimum)

CC(=O)NCC(=O)Nc1cccc(NC(C)=O)c1, C12H15N3O3:

33
CC(=O)NCC(=O)Nc1cccc(NC(C)=O)c1 C12H15N3O3
H -1.8095 1.7024 3.8227
H 1.2101 -2.1653 1.1355
O -0.6313 -1.2065 3.8479
H -0.6540 -1.1218 1.8994
H 2.6366 -1.3549 -2.8380
C -0.0874 -0.1090 -1.2287
H 2.8543 -2.5321 -0.6689
H 1.3026 2.3307 -5.4631
H -0.1704 0.9832 -3.4347
N -0.8551 -0.6027 1.0508
N 0.6403 0.3894 -3.4342
H -0.3971 1.5887 5.5594
H -0.9143 0.5678 -1.3772
H -2.8654 -0.7978 2.7568
C -0.8189 -0.0429 4.1851
H 1.2187 0.9895 -6.6072
H -0.2050 1.4246 -5.6348
N -1.7441 0.7327 3.5745
C 1.3926 0.3938 -4.5788
C 0.8803 1.3417 -5.6388
H 1.0090 0.6807 4.9709
C 0.0444 -0.7708 -0.0146
H -0.0604 -0.0487 6.1600
O -2.2958 0.9989 0.2550
C -0.0282 0.6021 5.2904
H -3.4746 0.8407 2.4336
C 1.9205 -1.1970 -2.0512
C 0.8524 -0.3239 -2.2416
C 2.0298 -1.8514 -0.8268
C 1.1112 -1.6511 0.1887
C -1.9024 0.2574 1.1390
O 2.3956 -0.2734 -4.7375
C -2.5844 0.2247 2.5061

Rotational constants (GHz): 0.971, 0.170, 0.153

CC(=O)NCC(=O)Nc1cccc(S(C)(=O)=O)c1, C11H14N2O4S:

32
CC(=O)NCC(=O)Nc1cccc(S(C)(=O)=O)c1 C11H14N2O4S
H 0.4074 -1.2192 0.4996
H -3.5575 2.6614 -0.9118
H -3.7640 0.8720 3.7396
H 3.0636 -3.6605 -1.6142
C 3.0675 -0.3702 -1.4404
O 2.2570 -2.5563 1.6069
H 3.0091 -4.6634 -0.1350
O -2.6432 -0.1381 1.4551
H -3.5794 0.9052 -0.6428
O 4.4077 -2.2547 0.3858
H 0.7274 1.8794 -2.4509
H 1.5165 -3.8802 -0.7310
C 2.2895 -1.0470 -0.5071
H 4.0987 -0.6535 -1.5900
C 2.4885 0.6831 -2.1348
C -2.8825 1.3467 3.3138
H -3.0644 2.9697 1.3435
H -2.9280 2.4167 3.5015
C 0.9738 -0.6902 -0.2564
H -1.3898 0.1066 0.0316
C 2.5957 -3.7947 -0.6431
C -3.0357 1.8299 -0.4497
N -2.9913 2.0357 0.9855
C -1.6524 1.7558 -1.0935
C 0.4050 0.3726 -0.9616
H 3.0722 1.2322 -2.8595
O -1.2848 2.5838 -1.9054
C 1.1677 1.0589 -1.9105
N -0.9247 0.6900 -0.6580
S 2.9827 -2.4065 0.3798
H -2.0078 0.9260 3.8024
C -2.8244 1.0086 1.8505

Rotational constants (GHz): 0.622, 0.201, 0.163

CC(=O)Nc1cccc(NC(=O)CC(C)(C)C)c1, C14H20N2O2:

38
CC(=O)Nc1cccc(NC(=O)CC(C)(C)C)c1 C14H20N2O2
H -1.7274 5.0067 -0.6412
C -1.8830 2.7827 0.9385
C -0.5859 -0.8439 -0.9827
H 3.7850 -5.4375 -0.0736
H -0.1097 5.5317 -0.1602
C -1.7349 -1.4975 -1.4371
C 3.0974 -5.3337 0.7652
H -0.0456 4.0395 2.5262
H -2.6954 -3.3803 -1.7253
C 0.3605 1.4364 -0.5770
H 0.9054 3.4238 -1.0076
C -1.8048 -2.8782 -1.3751
H -0.7129 3.0118 -1.5802
C 1.7275 -4.9872 0.2304
H 1.3582 -1.0711 -0.1285
H -0.8111 -4.7127 -0.8238
H 0.6666 2.5254 1.9489
C 0.3868 -2.9779 -0.4239
H 3.4888 -4.5764 1.4418
N 1.5084 -3.6407 0.1020
C -0.7544 -3.6398 -0.8705
H -1.6610 1.7536 1.2228
O 0.9190 -5.8401 -0.0769
H -2.6222 2.7650 0.1340
C 0.3850 3.5359 1.6598
C 0.4756 -1.5831 -0.4772
O 1.3903 1.0897 -0.0257
H -1.4122 5.4807 1.0301
C -0.0111 2.8926 -0.7506
H -2.3401 3.2748 1.7973
H -2.5630 -0.9229 -1.8319
H 3.0353 -6.2878 1.2777
N -0.5671 0.5582 -1.0714
H 1.2948 4.0652 1.3747
H -1.3902 0.9696 -1.4751
C -0.9895 4.9735 0.1621
C -0.6228 3.5331 0.5130
H 2.2597 -3.0389 0.3908

Rotational constants (GHz): 0.951, 0.166, 0.149